Reaction enthalpies from bond strengths, calculated (gas phase, 298.15 K, bond dissociation enthalpies in kJ/mol, ±2 kJ/mol)

O=[N+]([O-])c1ccc(F)[nH]1 + [H][H] -> Fc1ccc[nH]1 + O=[NH+][O-]; broken C-N in O=[N+]([O-])c1ccc(F)[nH]1 340.6, H-H in [H][H] 435.4; formed C-H in Fc1ccc[nH]1 503.6, N-H in O=[NH+][O-] 294.5; ΔH 776.0 - 798.1 = -22.1 kJ/mol

O=[N+]([O-])c1ccc[nH]1 + Cl -> O=[N+]([O-])c1ccc(Cl)[nH]1 + [H][H]; broken C-H in O=[N+]([O-])c1ccc[nH]1 503.4, Cl-H in Cl 431.1; formed C-Cl in O=[N+]([O-])c1ccc(Cl)[nH]1 422.5, H-H in [H][H] 435.4; ΔH 934.5 - 857.9 = 76.6 kJ/mol

OCc1ccc(Cc2ccccc2)[nH]1 + O -> OCc1ccc(O)[nH]1 + Cc1ccccc1; broken C-C in OCc1ccc(Cc2ccccc2)[nH]1 413.8, O-H in O 496.4; formed C-O in OCc1ccc(O)[nH]1 483.8, C-H in Cc1ccccc1 374.7; ΔH 910.2 - 858.5 = 51.7 kJ/mol